**Reaction energies (calculated, isolated molecules, 298.15 K, machine-learned potential, ±0.7 kcal/mol)**

reaction,reaction enthalpy (kcal/mol),ΔG (kcal/mol)
CN(C)CNC(=O)OCCc1ccccc1 + chlorine (ClCl) → CN(CCl)CNC(=O)OCCc1ccccc1 + hydrogen chloride (Cl),-36.4,-34.9
CN(C)CNC(=O)OCCc1ccccc1 + water (O) → CN(C)CNC(=O)O + (2-hydroxyethyl)benzene (OCCc1ccccc1),3.9,1.4
NC=CC=CC(N)=O + bromine (BrBr) → NC=CC(Br)C(Br)C(N)=O,-19.6,-8.3
NC=CC=CC(N)=O + water (O) → NC=CC(O)CC(N)=O,-5.0,6.5